# Bonds broken and formed (calculated, isolated molecules, 298.15 K, bond dissociation enthalpies in kcal/mol, from a machine-learned potential, ±0.4 kcal/mol)

CCC(C)CF + N (ammonia) → NF + CCC(C)C; broken F-C in CCC(C)CF 113.3, N-H in N (ammonia) 107.2; formed F-N in NF 69.7, C-H in CCC(C)C 101.7; ΔH 220.5 - 171.4 = 49.1 kcal/mol

CCC(C)CO + N (ammonia) → CC(N)C(C)CO + [H][H] (hydrogen); broken C-H in CCC(C)CO 98.2, N-H in N (ammonia) 107.2; formed C-N in CC(N)C(C)CO 87.8, H-H in [H][H] (hydrogen) 104.1; ΔH 205.4 - 191.9 = 13.5 kcal/mol